## Reaction enthalpies from bond strengths, computed (isolated molecules, 298.15 K, bond dissociation enthalpies in kcal/mol, ±0.5 kcal/mol)

CC(=O)OCCOC(C)=O + F → CC(=O)OCC(F)OC(C)=O + [H][H]; broken C-H in CC(=O)OCCOC(C)=O 99.4, F-H in F 136.3; formed C-F in CC(=O)OCC(F)OC(C)=O 115.9, H-H in [H][H] 104.1; ΔH 235.7 - 220.0 = 15.7 kcal/mol

CC(=O)OCCP(C)C + BrBr → CC(=O)OBr + CP(C)CCBr; broken O-C in CC(=O)OCCP(C)C 87.7, Br-Br in BrBr 46.0; formed O-Br in CC(=O)OBr 42.5, C-Br in CP(C)CCBr 69.6; ΔH 133.7 - 112.1 = 21.6 kcal/mol

CC(=O)OCC[SiH3] + Br → [SiH3]CBr + COC(C)=O; broken C-C in CC(=O)OCC[SiH3] 86.9, Br-H in Br 87.2; formed C-Br in [SiH3]CBr 67.4, C-H in COC(C)=O 99.4; ΔH 174.1 - 166.8 = 7.3 kcal/mol

COC(=O)CCOC(C)=O + ClCl → COC(=O)CC(Cl)OC(C)=O + Cl; broken C-H in COC(=O)CCOC(C)=O 98.9, Cl-Cl in ClCl 57.8; formed C-Cl in COC(=O)CC(Cl)OC(C)=O 83.8, H-Cl in Cl 103.0; ΔH 156.7 - 186.8 = -30.1 kcal/mol